Deprotonation enthalpies of C#CC1CCCC1SC (computed, gas phase, 298.15 K, from a machine-learned potential, ±2 kJ/mol):

ion formed,atom,deprotonation enthalpy (kJ/mol)
[C-]#CC1CCCC1SC,C,1570